One bond to hydrogen stretched or pressed, computed positions (Å) and forces (kJ/mol/Å, ±0.9). Atoms in the order of the SMILES, hydrogens last

molecule	bond	relaxed length (Å)	length (Å)	force on H, away from its neighbour (kJ/mol/Å)	energy above the relaxed shape (kJ/mol)
C[S@@](=O)C[C@](N)(Cl)C#N	C4–H14	1.088	1.001	363.5	14.6
CC(=O)O[C@@H]1CCC=C[C@H]1[N+](=O)[O-]	C1–H16	1.087	1.001	361.7	14.4
C=C[C@H](C[C@H](C=C)SC)c1ccccc1	C15–H33	1.082	1.300	-399.6	53.2

## C[S@@](=O)C[C@](N)(Cl)C#N

atom x y z Fx Fy Fz
C1 1.713 1.663 1.101 -2.7 -0.5 1.2
S2 1.520 0.111 0.221 -1.1 -3.7 4.8
O3 1.453 -0.957 1.253 1.4 0.0 -0.8
C4 -0.192 0.443 -0.292 -13.7 -242.8 247.7
C5 -0.875 -0.818 -0.821 0.9 -4.6 6.9
N6 -1.109 -1.742 0.213 -0.8 -2.0 -0.6
Cl7 0.177 -1.470 -2.206 -0.6 0.9 -0.1
C8 -2.142 -0.451 -1.471 -7.2 2.7 -4.5
N9 -3.140 -0.130 -1.959 7.1 -2.2 3.7
H10 0.971 1.718 1.895 0.8 -0.5 -0.8
H11 2.714 1.652 1.523 2.0 0.6 0.3
H12 1.612 2.491 0.402 -0.1 0.7 -0.7
H13 -0.753 0.797 0.574 1.0 -4.6 1.8
H14 -0.159 1.144 -1.006 12.7 254.8 -258.9
H15 -1.527 -2.599 -0.117 -0.3 0.7 -0.2
H16 -0.266 -1.913 0.751 0.3 0.5 0.5

## CC(=O)O[C@@H]1CCC=C[C@H]1[N+](=O)[O-]

atom x y z Fx Fy Fz
C1 -3.325 1.558 0.349 -31.3 -55.0 -336.6
C2 -2.347 0.511 -0.088 -4.2 -3.2 -8.9
O3 -2.604 -0.468 -0.737 1.4 -0.4 0.3
O4 -1.101 0.810 0.343 2.6 1.1 0.8
C5 -0.066 -0.083 -0.092 -1.8 -1.7 1.1
C6 0.038 -1.301 0.805 -3.3 -0.7 0.6
C7 1.114 -2.240 0.272 4.3 0.5 -1.0
C8 2.369 -1.496 -0.081 -2.3 0.0 0.4
C9 2.426 -0.171 -0.210 -1.4 0.6 0.5
C10 1.217 0.702 -0.026 3.7 2.5 1.0
N11 1.259 1.778 -1.091 0.1 0.8 -1.2
O12 0.580 1.638 -2.093 0.4 -0.1 0.4
O13 2.014 2.711 -0.871 -0.7 -1.4 0.1
H14 -4.330 1.234 0.107 1.2 -0.2 -5.7
H15 -3.102 2.489 -0.168 -0.7 -2.9 -6.2
H16 -3.235 1.725 1.332 32.2 60.3 355.2
H17 -0.269 -0.384 -1.118 -0.7 0.2 -0.3
H18 -0.929 -1.800 0.838 1.5 1.0 -0.2
H19 0.289 -0.978 1.818 -0.1 0.2 0.1
H20 0.749 -2.766 -0.614 -0.7 0.0 0.0
H21 1.341 -3.009 1.011 -0.3 -0.5 0.0
H22 3.273 -2.072 -0.232 0.6 -0.9 -0.5
H23 3.354 0.334 -0.443 -0.5 0.3 0.1
H24 1.277 1.268 0.903 -0.1 -0.4 -0.2

## C=C[C@H](C[C@H](C=C)SC)c1ccccc1

atom x y z Fx Fy Fz
C1 2.319 -2.380 1.757 0.5 0.1 0.7
C2 1.277 -2.470 0.933 2.5 -0.8 1.5
C3 0.353 -1.351 0.526 2.5 -0.5 -2.9
C4 0.231 -1.321 -1.006 -2.2 1.1 0.0
C5 -0.786 -0.293 -1.498 1.9 -1.5 0.0
C6 -2.170 -0.602 -1.033 -0.4 -2.4 -1.2
C7 -2.956 0.265 -0.395 -3.9 0.7 1.7
S8 -0.712 -0.301 -3.317 0.2 -0.8 0.2
C9 -1.760 1.118 -3.670 0.3 1.4 0.0
C10 0.744 -0.008 1.094 -20.6 -19.8 3.7
C11 1.858 0.685 0.616 -0.7 6.7 5.1
C12 2.203 1.925 1.141 -2.5 -0.8 0.4
C13 1.439 2.493 2.157 3.5 -6.8 -5.8
C14 0.332 1.809 2.645 -21.1 -4.7 12.6
C15 -0.011 0.569 2.113 -283.4 -170.6 124.7
H16 2.601 -1.445 2.221 -0.6 -0.5 -0.7
H17 2.913 -3.253 1.990 -0.8 0.8 -0.6
H18 1.037 -3.435 0.497 -0.5 0.0 -0.1
H19 -0.639 -1.592 0.921 0.0 1.8 0.6
H20 1.204 -1.109 -1.453 1.1 0.4 -0.5
H21 -0.068 -2.313 -1.356 0.5 -0.6 -0.1
H22 -0.495 0.703 -1.159 -0.4 0.1 -0.5
H23 -2.533 -1.599 -1.266 0.5 1.7 0.3
H24 -3.959 -0.002 -0.089 3.2 1.0 -0.7
H25 -2.609 1.263 -0.158 -0.1 -0.7 0.2
H26 -1.820 1.202 -4.752 -0.2 0.3 -0.8
H27 -1.322 2.029 -3.266 -0.4 -0.7 0.1
H28 -2.758 0.974 -3.264 -0.1 -0.1 0.7
H29 2.464 0.252 -0.170 -1.6 -0.8 1.1
H30 3.066 2.450 0.756 2.0 0.7 -0.4
H31 1.706 3.457 2.563 -1.3 0.6 1.3
H32 -0.268 2.240 3.434 2.0 -0.1 -1.2
H33 -1.052 -0.065 2.564 320.0 194.7 -139.3